Molecules relaxed and distorted, calculated positions (Å). Atoms in the order of the SMILES, hydrogens last

**C=CCc1ccc(C2CCC2)cc1**

8.859 eV higher:
Positions:
C1 -0.762 2.812 -2.931
C2 -1.663 3.181 -2.055
C3 -2.191 2.617 -0.794
C4 -1.567 1.682 -0.359
C5 -0.300 1.591 0.332
C6 0.448 0.508 0.758
C7 -0.087 -0.817 0.398
C8 0.652 -2.193 0.787
C9 2.360 -2.116 0.559
C10 2.408 -2.903 1.936
C11 1.007 -2.319 2.155
C12 -1.126 -1.071 -0.500
C13 -1.750 0.125 -0.871
H14 -0.091 2.018 -2.569
H15 -0.275 3.530 -3.803
H16 -2.269 3.976 -2.414
H17 -3.174 2.343 -1.163
H18 -2.124 3.398 -0.138
H19 -0.111 2.501 0.699
H20 1.332 0.624 1.267
H21 0.286 -2.846 0.262
H22 2.781 -2.785 -0.426
H23 2.610 -1.146 0.544
H24 2.341 -3.919 1.556
H25 3.353 -2.697 2.464
H26 0.400 -3.124 2.822
H27 1.300 -1.467 2.830
H28 -1.451 -1.908 -0.731
H29 -2.640 -0.130 -1.468

Relaxed:
Positions:
C1 -0.668 2.858 -2.819
C2 -1.700 3.290 -2.098
C3 -2.214 2.657 -0.832
C4 -1.453 1.437 -0.398
C5 -0.331 1.549 0.423
C6 0.399 0.427 0.793
C7 0.031 -0.846 0.355
C8 0.809 -2.061 0.755
C9 2.342 -2.112 0.527
C10 2.468 -2.907 1.844
C11 1.089 -2.343 2.253
C12 -1.090 -0.955 -0.466
C13 -1.820 0.169 -0.838
H14 -0.103 1.981 -2.530
H15 -0.365 3.375 -3.718
H16 -2.237 4.174 -2.425
H17 -3.268 2.402 -0.974
H18 -2.193 3.406 -0.036
H19 -0.027 2.528 0.773
H20 1.262 0.547 1.436
H21 0.353 -2.945 0.304
H22 2.698 -2.568 -0.394
H23 2.777 -1.117 0.625
H24 2.417 -3.980 1.662
H25 3.316 -2.695 2.488
H26 0.395 -2.992 2.781
H27 1.195 -1.410 2.804
H28 -1.396 -1.932 -0.817
H29 -2.686 0.058 -1.479

**C=C[C@H](S/C=C\C)C(C)C**

Relaxed:
Positions:
C1 -1.999 1.095 1.405
C2 -1.218 0.978 0.331
C3 -0.602 -0.310 -0.105
S4 1.222 -0.186 -0.075
C5 1.472 -0.009 1.652
C6 2.669 0.105 2.231
C7 3.982 0.112 1.517
C8 -1.027 -0.768 -1.511
C9 -2.512 -1.109 -1.519
C10 -0.704 0.249 -2.601
H11 -2.418 2.047 1.698
H12 -2.240 0.235 2.017
H13 -0.978 1.854 -0.261
H14 -0.874 -1.096 0.602
H15 0.567 0.010 2.245
H16 2.689 0.200 3.310
H17 4.591 -0.743 1.814
H18 3.853 0.073 0.438
H19 4.550 1.012 1.757
H20 -0.462 -1.681 -1.718
H21 -2.752 -1.861 -0.767
H22 -2.804 -1.500 -2.494
H23 -3.114 -0.223 -1.315
H24 -0.934 -0.173 -3.579
H25 0.347 0.535 -2.594
H26 -1.305 1.152 -2.483

0.587 eV higher:
Positions:
C1 -2.015 1.092 1.369
C2 -1.202 0.944 0.317
C3 -0.647 -0.327 -0.132
S4 1.220 -0.197 -0.063
C5 1.480 0.010 1.675
C6 2.673 0.090 2.247
C7 3.980 0.106 1.498
C8 -1.054 -0.760 -1.489
C9 -2.498 -1.148 -1.507
C10 -0.701 0.242 -2.532
H11 -2.402 2.037 1.695
H12 -2.213 0.217 2.006
H13 -1.020 1.899 -0.266
H14 -0.863 -1.105 0.572
H15 0.538 0.004 2.270
H16 2.677 0.196 3.330
H17 4.610 -0.732 1.800
H18 3.858 0.086 0.435
H19 4.586 1.009 1.746
H20 -0.482 -1.674 -1.706
H21 -2.768 -1.840 -0.806
H22 -2.804 -1.506 -2.493
H23 -3.117 -0.219 -1.324
H24 -0.901 -0.189 -3.611
H25 0.341 0.571 -2.629
H26 -1.319 1.186 -2.472

**CP(C)CC(=O)C(=O)CCCl**

Relaxed:
Positions:
C1 1.418 1.694 0.550
P2 -0.275 2.399 0.627
C3 -0.713 2.373 -1.153
C4 -1.275 0.952 1.259
C5 -1.102 -0.303 0.480
O6 -1.730 -0.568 -0.527
C7 -0.065 -1.321 0.988
O8 0.547 -1.102 2.007
C9 0.082 -2.599 0.197
C10 0.640 -2.399 -1.202
Cl11 2.280 -1.687 -1.146
H12 2.086 2.483 0.202
H13 1.735 1.392 1.546
H14 1.513 0.843 -0.124
H15 -0.096 3.115 -1.658
H16 -1.757 2.657 -1.279
H17 -0.556 1.402 -1.622
H18 -2.317 1.260 1.198
H19 -0.987 0.806 2.299
H20 -0.908 -3.048 0.087
H21 0.722 -3.266 0.770
H22 0.735 -3.353 -1.711
H23 0.021 -1.731 -1.788

4.754 eV higher:
Positions:
C1 1.395 1.654 0.627
P2 -0.267 2.397 0.685
C3 -0.779 2.239 -1.181
C4 -1.219 0.970 1.367
C5 -1.040 -0.274 0.557
O6 -1.767 -0.530 -0.716
C7 -0.108 -1.230 1.019
O8 0.602 -1.138 2.034
C9 0.208 -2.543 0.142
C10 0.655 -2.361 -1.301
Cl11 2.302 -1.711 -1.093
H12 2.039 2.571 0.252
H13 1.724 1.428 1.525
H14 1.408 0.789 -0.039
H15 -0.272 3.143 -1.585
H16 -1.650 2.653 -1.333
H17 -0.618 1.461 -1.687
H18 -2.380 1.217 1.292
H19 -0.912 0.812 2.284
H20 -0.869 -3.046 0.170
H21 0.783 -3.381 0.849
H22 0.833 -3.397 -1.715
H23 -0.024 -1.668 -1.838

**N#Cc1cc(-c2ccc(C(F)(F)F)cc2)no1**

Relaxed:
Positions:
N1 -4.476 4.277 -1.578
C2 -3.857 3.358 -1.244
C3 -3.066 2.248 -0.842
C4 -1.725 2.082 -0.753
C5 -1.591 0.743 -0.286
C6 -0.363 -0.009 0.002
C7 -0.437 -1.321 0.476
C8 0.722 -2.028 0.751
C9 1.962 -1.428 0.554
C10 3.218 -2.209 0.811
F11 3.047 -3.125 1.768
F12 4.227 -1.417 1.187
F13 3.623 -2.861 -0.288
C14 2.047 -0.126 0.080
C15 0.884 0.581 -0.194
N16 -2.769 0.183 -0.118
O17 -3.713 1.128 -0.468
H18 -0.966 2.805 -0.986
H19 -1.405 -1.775 0.630
H20 0.665 -3.040 1.124
H21 3.013 0.336 -0.066
H22 0.957 1.595 -0.560

1.469 eV higher:
Positions:
N1 -4.476 4.277 -1.578
C2 -3.857 3.358 -1.244
C3 -3.066 2.248 -0.842
C4 -1.725 2.082 -0.753
C5 -1.591 0.743 -0.286
C6 -0.363 -0.009 0.002
C7 -0.437 -1.321 0.476
C8 0.722 -2.028 0.751
C9 1.962 -1.428 0.554
C10 3.218 -2.209 0.811
F11 3.047 -3.125 1.768
F12 4.227 -1.417 1.187
F13 3.745 -3.056 -0.617
C14 2.047 -0.126 0.080
C15 0.884 0.581 -0.194
N16 -2.769 0.183 -0.118
O17 -3.713 1.128 -0.468
H18 -0.966 2.805 -0.986
H19 -1.405 -1.775 0.630
H20 0.665 -3.040 1.124
H21 3.013 0.336 -0.066
H22 0.957 1.595 -0.560

**C=C[C@H](O/C=C\SC)c1cccs1**

Relaxed:
Positions:
C1 -2.312 2.252 -0.943
C2 -1.307 1.810 -1.692
C3 -0.557 0.535 -1.446
O4 -1.161 -0.129 -0.343
C5 -0.662 -1.369 -0.087
C6 -0.832 -1.940 1.106
S7 -1.660 -1.147 2.426
C8 -1.140 -2.236 3.765
C9 0.904 0.782 -1.208
C10 1.961 0.323 -1.944
C11 3.217 0.742 -1.428
C12 3.080 1.507 -0.305
S13 1.438 1.728 0.124
H14 -2.793 3.192 -1.173
H15 -2.667 1.690 -0.092
H16 -0.948 2.386 -2.537
H17 -0.633 -0.106 -2.334
H18 -0.161 -1.877 -0.901
H19 -0.487 -2.952 1.260
H20 -1.622 -1.872 4.669
H21 -0.062 -2.201 3.895
H22 -1.464 -3.257 3.579
H23 1.838 -0.297 -2.821
H24 4.170 0.487 -1.864
H25 3.857 1.949 0.295

0.410 eV higher:
Positions:
C1 -2.312 2.252 -0.943
C2 -1.307 1.810 -1.692
C3 -0.557 0.535 -1.446
O4 -1.161 -0.129 -0.343
C5 -0.662 -1.369 -0.087
C6 -0.832 -1.940 1.106
S7 -1.660 -1.147 2.426
C8 -1.140 -2.236 3.765
C9 0.904 0.782 -1.208
C10 1.974 0.384 -1.857
C11 3.217 0.742 -1.428
C12 3.080 1.507 -0.305
S13 1.438 1.728 0.124
H14 -2.793 3.192 -1.173
H15 -2.667 1.690 -0.092
H16 -0.948 2.386 -2.537
H17 -0.633 -0.106 -2.334
H18 -0.161 -1.877 -0.901
H19 -0.487 -2.952 1.260
H20 -1.622 -1.872 4.669
H21 -0.062 -2.201 3.895
H22 -1.464 -3.257 3.579
H23 1.838 -0.297 -2.821
H24 4.170 0.487 -1.864
H25 3.857 1.949 0.295

**CS[C@H](CO)Cc1ccc(Cl)cc1**

Relaxed:
Positions:
C1 -2.199 2.096 -2.692
S2 -1.556 0.413 -2.630
C3 -0.742 0.431 -1.003
C4 0.483 1.335 -1.016
O5 1.459 0.903 -1.943
C6 -0.398 -1.024 -0.659
C7 0.234 -1.148 0.700
C8 1.621 -1.180 0.843
C9 2.210 -1.261 2.100
C10 1.397 -1.310 3.225
Cl11 2.122 -1.417 4.794
C12 0.015 -1.278 3.112
C13 -0.557 -1.197 1.847
H14 -2.799 2.167 -3.596
H15 -1.401 2.833 -2.741
H16 -2.833 2.291 -1.831
H17 -1.460 0.818 -0.275
H18 0.959 1.316 -0.035
H19 0.181 2.367 -1.217
H20 1.005 0.793 -2.786
H21 0.279 -1.413 -1.418
H22 -1.314 -1.615 -0.699
H23 2.246 -1.129 -0.039
H24 3.283 -1.289 2.210
H25 -0.599 -1.321 3.999
H26 -1.635 -1.181 1.753

0.492 eV higher:
Positions:
C1 -2.221 2.083 -2.683
S2 -1.551 0.393 -2.628
C3 -0.701 0.446 -1.034
C4 0.476 1.307 -1.046
O5 1.451 0.901 -1.977
C6 -0.373 -1.066 -0.665
C7 0.229 -1.134 0.746
C8 1.616 -1.162 0.841
C9 2.198 -1.299 2.106
C10 1.406 -1.308 3.231
Cl11 2.123 -1.416 4.756
C12 0.042 -1.261 3.128
C13 -0.580 -1.190 1.866
H14 -2.765 2.162 -3.617
H15 -1.413 2.842 -2.740
H16 -2.815 2.296 -1.829
H17 -1.466 0.830 -0.273
H18 0.969 1.329 -0.020
H19 0.187 2.354 -1.231
H20 0.985 0.781 -2.763
H21 0.292 -1.422 -1.397
H22 -1.327 -1.620 -0.684
H23 2.272 -1.109 -0.025
H24 3.278 -1.263 2.171
H25 -0.600 -1.329 4.020
H26 -1.618 -1.191 1.703